Computed conformers (gas phase, atoms numbered as in the SMILES, hydrogens last, machine-learned potential, ±0.1 kcal/mol):

CS[C@@H](C#N)Cc1ccncc1

conformer,shape,energy above the lowest (kcal/mol)
1,C1-S2-C3-C4 -40°; S2-C3-C6-C7 -60°; C3-C6-C7-C8 98°,0.00
2,C1-S2-C3-C4 56°; S2-C3-C6-C7 173°; C3-C6-C7-C8 89°,0.09
3,C1-S2-C3-C4 -55°; S2-C3-C6-C7 171°; C3-C6-C7-C8 87°,0.26
4,C1-S2-C3-C4 62°; S2-C3-C6-C7 -60°; C3-C6-C7-C8 -82°,0.61
5,C1-S2-C3-C4 -54°; S2-C3-C6-C7 65°; C3-C6-C7-C8 80°,0.72

C=CC[C@@H](O)C[N+](=O)[O-]

conformer,shape,energy above the lowest (kcal/mol)
1,C1-C2-C3-C4 -120°; C2-C3-C4-O5 -64°; C3-C4-O5-H16 178°; C3-C4-C6-N7 168°; C4-C6-N7-O8 37°; hydrogen bond O5-H···O8 2.08 Å,0.00
2,C1-C2-C3-C4 114°; C2-C3-C4-O5 170°; C3-C4-O5-H16 74°; C3-C4-C6-N7 -55°; C4-C6-N7-O8 -48°; hydrogen bond O5-H···O8 2.06 Å,0.24
3,C1-C2-C3-C4 121°; C2-C3-C4-O5 62°; C3-C4-O5-H16 -177°; C3-C4-C6-N7 171°; C4-C6-N7-O8 24°; hydrogen bond O5-H···O8 2.09 Å,0.40
4,C1-C2-C3-C4 -104°; C2-C3-C4-O5 177°; C3-C4-O5-H16 74°; C3-C4-C6-N7 -52°; C4-C6-N7-O8 -56°; hydrogen bond O5-H···O8 2.12 Å,0.66
5,C1-C2-C3-C4 124°; C2-C3-C4-O5 61°; C3-C4-O5-H16 76°; C3-C4-C6-N7 -54°; C4-C6-N7-O8 122°; hydrogen bond O5-H···O9 2.08 Å,0.96

18
C=CC[C@@H](O)C[N+](=O)[O-] conformer 1, 0.00 kcal/mol
C 0.7404 2.6266 0.0005
C 1.2079 1.3873 -0.1446
C 0.6664 0.4019 -1.1335
C 0.1297 -0.8658 -0.4782
O 1.2159 -1.5099 0.1501
C -0.9702 -0.5137 0.5117
N -1.7257 -1.7260 0.9533
O -1.0928 -2.7662 1.1075
O -2.9206 -1.6070 1.1497
H -0.0708 2.9969 -0.6136
H 1.1627 3.3066 0.7257
H 2.0223 1.0414 0.4797
H -0.1249 0.8625 -1.7272
H 1.4569 0.0882 -1.8172
H -0.2975 -1.5086 -1.2557
H 0.8596 -2.2927 0.5833
H -0.5475 -0.0799 1.4159
H -1.7119 0.1585 0.0925

18
C=CC[C@@H](O)C[N+](=O)[O-] conformer 2, 0.24 kcal/mol
C 2.3878 0.4599 -0.3784
C 1.6957 -0.5007 0.2320
C 0.4683 -0.2627 1.0560
C -0.7885 -0.8657 0.4251
O -1.8896 -0.8287 1.3026
C -1.1159 -0.2492 -0.9315
N -1.2361 1.2378 -0.8417
O -1.9332 1.6897 0.0637
O -0.6413 1.9143 -1.6595
H 2.0952 1.4988 -0.2985
H 3.2634 0.2348 -0.9696
H 2.0157 -1.5325 0.1271
H 0.5723 -0.7246 2.0385
H 0.3216 0.8079 1.2165
H -0.6055 -1.9235 0.2243
H -2.1867 0.0872 1.3399
H -0.3410 -0.4374 -1.6659
H -2.0822 -0.6053 -1.2807

18
C=CC[C@@H](O)C[N+](=O)[O-] conformer 3, 0.40 kcal/mol
C -2.1069 1.1421 2.0501
C -0.9290 1.2618 1.4405
C -0.0706 0.0957 1.0620
C 0.2010 0.0549 -0.4357
O 0.9035 1.2338 -0.7660
C 1.0105 -1.1849 -0.7687
N 1.1356 -1.4117 -2.2447
O 1.0221 -0.4444 -2.9894
O 1.3637 -2.5483 -2.6133
H -2.7020 2.0078 2.3010
H -2.5051 0.1714 2.3167
H -0.5491 2.2409 1.1785
H -0.5529 -0.8328 1.3722
H 0.8953 0.1621 1.5708
H -0.7514 0.0128 -0.9748
H 1.0330 1.2180 -1.7193
H 2.0319 -1.0830 -0.4050
H 0.5703 -2.0961 -0.3751

18
C=CC[C@@H](O)C[N+](=O)[O-] conformer 4, 0.66 kcal/mol
C 2.1018 0.2907 1.8199
C 1.4443 0.3487 0.6628
C 0.0501 0.8815 0.5228
C -0.9972 -0.2211 0.3439
O -2.3019 0.3057 0.2842
C -0.7038 -1.1378 -0.8417
N -0.4826 -0.3339 -2.0794
O -1.3836 0.4313 -2.4107
O 0.5751 -0.4586 -2.6700
H 1.6583 0.6579 2.7364
H 3.1016 -0.1137 1.8783
H 1.9266 -0.0179 -0.2373
H -0.2311 1.4451 1.4116
H -0.0133 1.5660 -0.3278
H -0.9722 -0.8649 1.2244
H -2.4045 0.7190 -0.5801
H 0.1955 -1.7256 -0.6978
H -1.5632 -1.7725 -1.0396

C=C[C@@H](C)C[C@@H](C=C)C(=O)O

conformer,shape,energy above the lowest (kcal/mol)
1,C1-C2-C3-C4 118°; C2-C3-C5-C6 63°; C3-C5-C6-C7 65°; C5-C6-C7-C8 -115°; C5-C6-C9-O10 -92°,0.00
2,C1-C2-C3-C4 119°; C2-C3-C5-C6 63°; C3-C5-C6-C7 65°; C5-C6-C7-C8 -121°; C5-C6-C9-O10 106°,0.32
3,C1-C2-C3-C4 121°; C2-C3-C5-C6 179°; C3-C5-C6-C7 -176°; C5-C6-C7-C8 -120°; C5-C6-C9-O10 114°,0.91
4,C1-C2-C3-C4 -112°; C2-C3-C5-C6 69°; C3-C5-C6-C7 68°; C5-C6-C7-C8 -110°; C5-C6-C9-O10 -92°,1.04
5,C1-C2-C3-C4 -4°; C2-C3-C5-C6 173°; C3-C5-C6-C7 -176°; C5-C6-C7-C8 -120°; C5-C6-C9-O10 116°,1.06

CCC[C@@](O)(C#N)C(=O)OC

conformer,shape,energy above the lowest (kcal/mol)
1,C1-C2-C3-C4 -177°; C2-C3-C4-O5 64°; C3-C4-O5-H19 -132°; C3-C4-C8-O9 124°; C4-C8-O10-C11 -179°; hydrogen bond O5-H···O9 2.03 Å,0.00
2,C1-C2-C3-C4 178°; C2-C3-C4-O5 -58°; C3-C4-O5-H19 -133°; C3-C4-C8-O9 124°; C4-C8-O10-C11 -178°; hydrogen bond O5-H···O9 2.03 Å,0.16
3,C1-C2-C3-C4 70°; C2-C3-C4-O5 55°; C3-C4-O5-H19 -140°; C3-C4-C8-O9 130°; C4-C8-O10-C11 -179°; hydrogen bond O5-H···O9 2.04 Å,1.09